# Computed effects of one substituent (gas phase, 298.15 K, ±2 kJ/mol)

## Bond dissociation enthalpy

substituent: molecule, product, bond dissociation enthalpy (kJ/mol)
dimethylamino: CN(C)c1cccc(CO)n1, CN(C)c1[c]ccc(CO)n1 + [H], 470
phenyl: OCc1cccc(-c2ccccc2)n1, OCc1cc[c]c(-c2ccccc2)n1 + [H], 472
ethyl: CCc1cccc(CO)n1, CCc1[c]ccc(CO)n1 + [H], 475
isopropyl: CC(C)c1cccc(CO)n1, CC(C)c1[c]ccc(CO)n1 + [H], 476
vinyl: C=Cc1cccc(CO)n1, C=Cc1[c]ccc(CO)n1 + [H], 476
cyclopropyl: OCc1cccc(C2CC2)n1, OCc1cc[c]c(C2CC2)n1 + [H], 476
hydroxymethyl: OCc1cccc(CO)n1, OCc1[c]ccc(CO)n1 + [H], 476
amino: Nc1cccc(CO)n1, Nc1[c]ccc(CO)n1 + [H], 477
H: OCc1ccccn1 (2-hydroxymethylpyridine), OCc1cc[c]cn1 + [H], 477
acetoxy: CC(=O)Oc1cccc(CO)n1, CC(=O)Oc1[c]ccc(CO)n1 + [H], 479
ethynyl: C#Cc1cccc(CO)n1, C#Cc1[c]ccc(CO)n1 + [H], 480
acetamido: CC(=O)Nc1cccc(CO)n1, CC(=O)Nc1[c]ccc(CO)n1 + [H], 481
trifluoromethyl: OCc1cccc(C(F)(F)F)n1, OCc1cc[c]c(C(F)(F)F)n1 + [H], 483
chloro: OCc1cccc(Cl)n1, OCc1cc[c]c(Cl)n1 + [H], 483
methoxy: COc1cccc(CO)n1, COc1[c]ccc(CO)n1 + [H], 483
methoxycarbonyl: COC(=O)c1cccc(CO)n1, COC(=O)c1[c]ccc(CO)n1 + [H], 484
hydroxy: OCc1cccc(O)n1, OCc1cc[c]c(O)n1 + [H], 484
fluoro: OCc1cccc(F)n1, OCc1cc[c]c(F)n1 + [H], 485
carbamoyl: NC(=O)c1cccc(CO)n1, NC(=O)c1[c]ccc(CO)n1 + [H], 487
methylsulfonyl: CS(=O)(=O)c1cccc(CO)n1, CS(=O)(=O)c1[c]ccc(CO)n1 + [H], 488

H: N#CC(=O)CCC=O, [CH2]C(=O)C#N + [CH2]C=O, 324
acetyl: CC(=O)C(=O)CCC(=O)C#N, [CH2]C(=O)C(C)=O + [CH2]C(=O)C#N, 324
2-thienyl: N#CC(=O)CCC(=O)c1cccs1, [CH2]C(=O)C#N + [CH2]C(=O)c1cccs1, 332
methyl: CC(=O)CCC(=O)C#N, [CH2]C(C)=O + [CH2]C(=O)C#N, 333
trifluoromethoxy: N#CC(=O)CCC(=O)OC(F)(F)F, [CH2]C(=O)C#N + [CH2]C(=O)OC(F)(F)F, 333
hydroxy: N#CC(=O)CCC(=O)O, [CH2]C(=O)C#N + [CH2]C(=O)O, 337

## Hydration of the carbonyl group with O

substituent: molecule, product, reaction enthalpy (kJ/mol)
methylsulfinyl: CS(=O)CCC=O, CS(=O)CCC(O)O, -44
aminomethyl: NCCCC=O, NCCCC(O)O, -42
phenoxy: O=CCCOc1ccccc1, OC(O)CCOc1ccccc1, -38
acetamido: CC(=O)NCCC=O, CC(=O)NCCC(O)O, -38
methoxycarbonyl: COC(=O)CCC=O, COC(=O)CCC(O)O, -35
formyl: O=CCCC=O, O=CCCC(O)O, -35
methoxymethyl: COCCCC=O, COCCCC(O)O, -34
cyano: N#CCCC=O, N#CCCC(O)O, -33
carboxy: O=CCCC(=O)O, O=C(O)CCC(O)O, -32
2-furyl: O=CCCc1ccco1, OC(O)CCc1ccco1, -32
oxiranyl: O=CCCC1CO1, OC(O)CCC1CO1, -32
2-thienyl: O=CCCc1cccs1, OC(O)CCc1cccs1, -32
4-pyridyl: O=CCCc1ccncc1, OC(O)CCc1ccncc1, -32
4-chlorophenyl: O=CCCc1ccc(Cl)cc1, OC(O)CCc1ccc(Cl)cc1, -31
trifluoromethyl: O=CCCC(F)(F)F, OC(O)CCC(F)(F)F, -30
ethyl: CCCCC=O, CCCCC(O)O, -29
trimethylsilyl: C[Si](C)(C)CCC=O, C[Si](C)(C)CCC(O)O, -29
allyl: C=CCCCC=O, C=CCCCC(O)O, -28
cyanomethyl: N#CCCCC=O, N#CCCCC(O)O, -27
fluoromethyl: O=CCCCF, OC(O)CCCF, -26